# Bond lengths and angles of C1CO[C@@H]2CCCC[C@@H]2[C@H]2CC[C@@H]2C1 (calculated, gas phase, atoms numbered as in the SMILES, hydrogens last)

bond: length (Å)
C1-C2: 1.528
C2-O3: 1.414
O3-C4: 1.426
C4-C5: 1.523
C5-C6: 1.523
C6-C7: 1.524
C7-C8: 1.524
C8-C9: 1.529
C9-C10: 1.518
C10-C11: 1.543
C11-C12: 1.544
C12-C13: 1.546
C13-C14: 1.520
C14-C1: 1.530
C9-C4: 1.528
C13-C10: 1.548
C1-H15: 1.093
C1-H16: 1.093
C2-H17: 1.090
C2-H18: 1.097
C4-H19: 1.093
C5-H20: 1.092
C5-H21: 1.095
C6-H22: 1.091
C6-H23: 1.093
C7-H24: 1.091
C7-H25: 1.095
C8-H26: 1.094
C8-H27: 1.092
C9-H28: 1.097
C10-H29: 1.093
C11-H30: 1.088
C11-H31: 1.091
C12-H32: 1.091
C12-H33: 1.088
C13-H34: 1.096
C14-H35: 1.094
C14-H36: 1.094

angle: value (degrees)
C2-C1-C14: 115.1
C1-C2-O3: 115.0
C2-O3-C4: 114.4
O3-C4-C5: 110.8
O3-C4-C9: 107.2
C5-C4-C9: 113.2
C4-C5-C6: 112.1
C5-C6-C7: 110.3
C6-C7-C8: 110.0
C7-C8-C9: 112.3
C8-C9-C10: 110.8
C8-C9-C4: 111.7
C10-C9-C4: 109.6
C9-C10-C11: 120.7